Conformers (calculated, isolated molecules, atoms numbered as in the SMILES, hydrogens last, ±0.1 kcal/mol):

C=C[C@@H](OC/C=C/CN)c1ccc(F)cc1:

conformer,shape,energy above the lowest (kcal/mol)
1,C1-C2-C3-O4 2°; C2-C3-O4-C5 -151°; C3-O4-C5-C6 -68°; O4-C5-C6-C7 121°; C6-C7-C8-N9 119°,0.00
2,C1-C2-C3-O4 -1°; C2-C3-O4-C5 -176°; C3-O4-C5-C6 62°; O4-C5-C6-C7 -125°; C6-C7-C8-N9 3°,0.10
3,C1-C2-C3-O4 120°; C2-C3-O4-C5 -78°; C3-O4-C5-C6 -81°; O4-C5-C6-C7 -6°; C6-C7-C8-N9 117°,0.81
4,C1-C2-C3-O4 1°; C2-C3-O4-C5 -167°; C3-O4-C5-C6 -175°; O4-C5-C6-C7 6°; C6-C7-C8-N9 126°,0.87
5,C1-C2-C3-O4 -133°; C2-C3-O4-C5 -165°; C3-O4-C5-C6 -177°; O4-C5-C6-C7 3°; C6-C7-C8-N9 8°,0.89

C=C[C@@H](OC/C=C\CN)c1ccc(F)cc1:

conformer,shape,energy above the lowest (kcal/mol)
1,C1-C2-C3-O4 1°; C2-C3-O4-C5 -166°; C3-O4-C5-C6 78°; O4-C5-C6-C7 -113°; C6-C7-C8-N9 119°,0.00
2,C1-C2-C3-O4 123°; C2-C3-O4-C5 -74°; C3-O4-C5-C6 -74°; O4-C5-C6-C7 116°; C6-C7-C8-N9 -117°,0.34
3,C1-C2-C3-O4 125°; C2-C3-O4-C5 -167°; C3-O4-C5-C6 -177°; O4-C5-C6-C7 110°; C6-C7-C8-N9 118°,1.61
4,C1-C2-C3-O4 -1°; C2-C3-O4-C5 -170°; C3-O4-C5-C6 179°; O4-C5-C6-C7 141°; C6-C7-C8-N9 62°,1.65
5,C1-C2-C3-O4 0°; C2-C3-O4-C5 -167°; C3-O4-C5-C6 -177°; O4-C5-C6-C7 -67°; C6-C7-C8-N9 -132°,1.89